## Enthalpies of homolysis, calculated (gas phase, 298.15 K, some bonds left out, from a machine-learned potential, ±2 kJ/mol)

### CC(C)c1cccnc1OP(=O)(O)O

| bond | radicals formed | enthalpy of homolysis (kJ/mol) |
| --- | --- | --- |
| C-C | [CH3] + C[CH]c1cccnc1OP(=O)(O)O | 320 |
| C-C | C[CH]C + O=P(O)(O)Oc1[c]cccn1 | 441 |
| C-O | CC(C)c1[c]nccc1 + [O]P(=O)(O)O | 460 |
| O-P | CC(C)c1cccnc1[O] + O=[P](O)O | 416 |
| O-P | CC(C)c1cccnc1O[P](=O)O + [OH] | 517 |
| C-H | [CH2]C(C)c1cccnc1OP(=O)(O)O + [H] | 430 |
| C-H | C[C](C)c1cccnc1OP(=O)(O)O + [H] | 372 |
| C-H | CC(C)c1[c]ccnc1OP(=O)(O)O + [H] | 469 |
| C-H | CC(C)c1c[c]cnc1OP(=O)(O)O + [H] | 481 |
| C-H | CC(C)c1cc[c]nc1OP(=O)(O)O + [H] | 462 |
| O-H | CC(C)c1cccnc1OP([O])(=O)O + [H] | 481 |

### NCc1cc(C(N)=O)no1

| bond | radicals formed | enthalpy of homolysis (kJ/mol) |
| --- | --- | --- |
| C-N | [NH2] + [CH2]c1cc(C(N)=O)no1 | 305 |
| C-C | [CH2]N + NC(=O)c1c[c]on1 | 439 |
| C-C | NCc1c[c]no1 + N[C]=O | 444 |
| C-N | NCc1cc([C]=O)no1 + [NH2] | 434 |
| N-H | [NH]Cc1cc(C(N)=O)no1 + [H] | 423 |
| C-H | N[CH]c1cc(C(N)=O)no1 + [H] | 337 |
| C-H | NCc1[c]c(C(N)=O)no1 + [H] | 515 |
| N-H | [NH]C(=O)c1cc(CN)on1 + [H] | 487 |

### COC(=O)CN(C)C(=O)CS

| bond | radicals formed | enthalpy of homolysis (kJ/mol) |
| --- | --- | --- |
| C-O | [CH3] + CN(CC([O])=O)C(=O)CS | 373 |
| C-O | C[O] + CN(C[C]=O)C(=O)CS | 421 |
| C-C | CO[C]=O + [CH2]N(C)C(=O)CS | 358 |
| C-N | [CH2]C(=O)OC + C[N]C(=O)CS | 357 |
| C-N | COC(=O)C[N]C(=O)CS + [CH3] | 373 |
| C-N | C[N]CC(=O)OC + O=[C]CS | 391 |
| C-C | COC(=O)CN(C)[C]=O + [CH2]S | 333 |
| C-S | [CH2]C(=O)N(C)CC(=O)OC + [SH] | 296 |
| C-H | [CH2]OC(=O)CN(C)C(=O)CS + [H] | 419 |
| C-H | COC(=O)[CH]N(C)C(=O)CS + [H] | 366 |
| C-H | [CH2]N(CC(=O)OC)C(=O)CS + [H] | 394 |
| C-H | COC(=O)CN(C)C(=O)[CH]S + [H] | 354 |
| S-H | COC(=O)CN(C)C(=O)C[S] + [H] | 367 |

### C=CCCC(C=C)C1CO1

| bond | radicals formed | enthalpy of homolysis (kJ/mol) |
| --- | --- | --- |
| C-C | [CH]=C + [CH2]CC(C=C)C1CO1 | 420 |
| C-C | [CH2]C=C + [CH2]C(C=C)C1CO1 | 317 |
| C-C | [CH2]CC=C + C=C[CH]C1CO1 | 308 |
| C-C | C=CCC[CH]C1CO1 + [CH]=C | 409 |
| C-C | C=C[CH]CCC=C + [CH]1CO1 | 341 |
| C-H | [CH]=CCCC(C=C)C1CO1 + [H] | 466 |
| C-H | C=[C]CCC(C=C)C1CO1 + [H] | 450 |
| C-H | C=C[CH]CC(C=C)C1CO1 + [H] | 357 |
| C-H | C=CC[CH]C(C=C)C1CO1 + [H] | 417 |
| C-H | C=CCC[C](C=C)C1CO1 + [H] | 349 |
| C-H | C=[C]C(CCC=C)C1CO1 + [H] | 449 |
| C-H | [CH]=CC(CCC=C)C1CO1 + [H] | 465 |
| C-H | C=CCCC(C=C)[C]1CO1 + [H] | 427 |
| C-H | C=CCCC(C=C)C1[CH]O1 + [H] | 435 |

### C=CC(O)C(=O)OCC(C)(C)C

| bond | radicals formed | enthalpy of homolysis (kJ/mol) |
| --- | --- | --- |
| C-C | [CH]=C + CC(C)(C)COC(=O)[CH]O | 360 |
| C-O | C=C[CH]C(=O)OCC(C)(C)C + [OH] | 325 |
| C-C | C=C[CH]O + CC(C)(C)CO[C]=O | 312 |
| C-O | C=CC(O)C([O])=O + [CH2]C(C)(C)C | 395 |
| C-C | [CH2]OC(=O)C(O)C=C + C[C](C)C | 371 |
| C-C | C=CC(O)C(=O)OC[C](C)C + [CH3] | 366 |
| C-H | [CH]=CC(O)C(=O)OCC(C)(C)C + [H] | 469 |
| C-H | C=[C]C(O)C(=O)OCC(C)(C)C + [H] | 462 |
| C-H | C=C[C](O)C(=O)OCC(C)(C)C + [H] | 306 |
| O-H | C=CC([O])C(=O)OCC(C)(C)C + [H] | 464 |
| C-H | C=CC(O)C(=O)O[CH]C(C)(C)C + [H] | 416 |
| C-H | [CH2]C(C)(C)COC(=O)C(O)C=C + [H] | 430 |

### C#Cc1cnccc1Br

| bond | radicals formed | enthalpy of homolysis (kJ/mol) |
| --- | --- | --- |
| C-C | [C]#C + Brc1[c]cncc1 | 587 |
| C-Br | C#Cc1[c]ccnc1 + [Br] | 341 |
| C-H | [C]#Cc1cnccc1Br + [H] | 553 |
| C-H | C#Cc1[c]nccc1Br + [H] | 453 |
| C-H | C#Cc1cn[c]cc1Br + [H] | 452 |
| C-H | C#Cc1cnc[c]c1Br + [H] | 479 |

### O=C(Br)C=CCO

| bond | radicals formed | enthalpy of homolysis (kJ/mol) |
| --- | --- | --- |
| C-Br | O=[C]C=CCO + [Br] | 289 |
| C-C | [CH]=CC(=O)Br + [CH2]O | 417 |
| C-O | [CH2]C=CC(=O)Br + [OH] | 322 |
| C-H | O=C(Br)[C]=CCO + [H] | 469 |
| C-H | O=C(Br)C=[C]CO + [H] | 457 |
| C-H | O=C(Br)C=C[CH]O + [H] | 296 |
| O-H | [O]CC=CC(=O)Br + [H] | 444 |

### CCC1CC(OC(C)=O)CCC1=O

| bond | radicals formed | enthalpy of homolysis (kJ/mol) |
| --- | --- | --- |
| C-C | [CH3] + [CH2]C1CC(OC(C)=O)CCC1=O | 376 |
| C-C | [CH2]C + CC(=O)OC1C[CH]C(=O)CC1 | 338 |
| C-O | CCC1C[CH]CCC1=O + CC([O])=O | 379 |
| C-O | CCC1CC([O])CCC1=O + C[C]=O | 423 |
| C-C | CCC1CC(O[C]=O)CCC1=O + [CH3] | 394 |
| C-H | [CH2]CC1CC(OC(C)=O)CCC1=O + [H] | 425 |
| C-H | C[CH]C1CC(OC(C)=O)CCC1=O + [H] | 415 |
| C-H | CC[C]1CC(OC(C)=O)CCC1=O + [H] | 370 |
| C-H | CCC1[CH]C(OC(C)=O)CCC1=O + [H] | 417 |
| C-H | CCC1C[C](OC(C)=O)CCC1=O + [H] | 418 |
| C-H | [CH2]C(=O)OC1CCC(=O)C(CC)C1 + [H] | 412 |
| C-H | CCC1CC(OC(C)=O)[CH]CC1=O + [H] | 419 |
| C-H | CCC1CC(OC(C)=O)C[CH]C1=O + [H] | 387 |